Geometry, computed (isolated molecules, Å, at the energy minimum)

OC[P@H]c1ccc(Cl)cc1, C7H8ClOP:

18
OC[P@H]c1ccc(Cl)cc1 C7H8ClOP
P -0.943 1.531 1.331
O -1.010 -1.072 2.322
C -1.822 0.040 2.007
H 2.882 -1.024 -0.624
C 0.125 0.008 -2.310
C 1.352 -0.592 -2.059
C 1.925 -0.554 -0.796
H -0.298 -0.027 -3.303
C -0.532 0.659 -1.274
H -2.312 0.344 2.931
H -2.605 -0.223 1.289
C 0.012 0.704 0.014
Cl 2.185 -1.392 -3.347
H -0.507 -1.302 1.536
H 0.085 1.546 2.298
C 1.249 0.091 0.235
H 1.692 0.118 1.221
H -1.479 1.145 -1.473

Rotational constants (GHz): 2.483, 0.454, 0.430

OC[P@H]c1ccncc1, C6H8NOP:

17
OC[P@H]c1ccncc1 C6H8NOP
C -0.916 -2.213 0.013
H -2.483 -0.491 -2.239
N -1.873 -1.883 -0.855
H -1.065 -3.137 0.557
H 0.948 -1.764 0.978
H -0.513 0.979 -1.989
C 0.397 -0.258 -0.468
C -0.597 0.083 -1.388
C -1.701 -0.746 -1.536
P 1.830 0.851 -0.251
C 1.022 2.077 0.886
C 0.219 -1.442 0.247
H 1.800 2.748 1.246
H -0.253 0.886 1.732
H 2.464 0.101 0.762
O 0.388 1.540 2.026
H 0.330 2.670 0.279

Rotational constants (GHz): 2.691, 0.890, 0.853

O[P@H]CCF, C2H6FOP:

11
O[P@H]CCF C2H6FOP
H -0.474 0.899 1.346
C 0.364 0.929 -0.637
H 0.835 -1.776 -0.163
O -1.491 -1.607 0.243
H -1.592 -1.081 -0.556
P -0.016 -1.433 0.926
H 1.195 0.494 -1.190
H 0.440 2.015 -0.655
H 1.250 0.578 1.259
C 0.293 0.381 0.767
F -0.803 0.601 -1.342

Rotational constants (GHz): 6.348, 2.918, 2.191

O[P@H]C[SiH3], CH7OPSi:

11
O[P@H]C[SiH3] CH7OPSi
P 0.092 1.575 -0.700
Si -0.103 -1.346 0.407
H 0.643 -1.766 -0.794
C -0.956 0.293 0.080
H 0.260 0.871 -1.917
H 0.811 -1.256 1.558
H -1.377 0.690 1.005
O 1.556 1.194 -0.023
H 1.997 1.989 0.278
H -1.127 -2.369 0.710
H -1.794 0.125 -0.603

Rotational constants (GHz): 8.151, 2.636, 2.158

PCCl, CH4ClP:

7
PCCl CH4ClP
H 1.253 0.002 -1.324
H -0.763 0.096 1.381
H 0.245 1.679 -0.670
H 0.108 -1.339 0.840
Cl -1.605 -0.735 -0.647
P 1.064 0.681 -0.103
C -0.303 -0.385 0.522

Rotational constants (GHz): 25.808, 3.126, 2.907

PCS, CH5PS:

8
PCS CH5PS
P 1.468 -0.195 -0.605
S -0.875 0.528 1.178
H -0.807 0.302 -1.226
H 1.656 1.161 -0.258
H -0.682 -1.268 -0.426
H -2.197 0.363 1.037
C -0.366 -0.227 -0.384
H 1.802 -0.664 0.685

Rotational constants (GHz): 23.556, 3.222, 2.957